Electron affinities of radicals, computed (isolated molecules, 298.15 K, ±0.5 kcal/mol)

radical: anion; electron affinity (kcal/mol)
CP(C)c1coc([S])c1: CP(C)c1coc([S-])c1; 52.6
CP(C)c1nc(OC(F)(F)F)cc(C([NH])=O)n1: CP(C)c1nc(OC(F)(F)F)cc(C([NH-])=O)n1; 81.2
CP(C)C1=NC=C(F)[N]1: CP(C)c1ncc(F)[n-]1; 67.8
CP(C)c1nccc([N]O)n1: CP(C)c1nccc([N-]O)n1; 56.3
CP(C)c1nccc(N[O])n1: CP(C)c1nccc(N[O-])n1; 43.8